Conformers (computed, gas phase, atoms numbered as in the SMILES, hydrogens last, machine-learned potential, ±0.1 kcal/mol)

CO[C@H]1[C@H](/C=C/c2cnco2)C[C@@]1(OC(F)(F)F)/C(C)=N\O:

conformer	shape	ΔE (kcal/mol)
1	C1-O2-C3-C4 73°; C3-C4-C5-C6 2°; C5-C6-C7-C8 -180°; C12-C13-O14-C15 58°; C13-O14-C15-F16 161°	0.00
2	C1-O2-C3-C4 92°; C3-C4-C5-C6 -106°; C5-C6-C7-C8 179°; C12-C13-O14-C15 -161°; C13-O14-C15-F16 -53°	0.32
3	C1-O2-C3-C4 175°; C3-C4-C5-C6 125°; C5-C6-C7-C8 180°; C12-C13-O14-C15 -11°; C13-O14-C15-F16 -55°	1.40
4	C1-O2-C3-C4 73°; C3-C4-C5-C6 -60°; C5-C6-C7-C8 180°; C12-C13-O14-C15 -90°; C13-O14-C15-F16 60°	1.49
5	C1-O2-C3-C4 75°; C3-C4-C5-C6 0°; C5-C6-C7-C8 -179°; C12-C13-O14-C15 -93°; C13-O14-C15-F16 61°	1.69

CO[C@H]1[C@H](/C=C\c2cnco2)C[C@]1(OC(F)(F)F)/C(C)=N/O:

conformer	shape	ΔE (kcal/mol)
1	C1-O2-C3-C4 157°; C3-C4-C5-C6 161°; C5-C6-C7-C8 15°; C12-C13-O14-C15 168°; C13-O14-C15-F16 -112°	0.00
2	C1-O2-C3-C4 174°; C3-C4-C5-C6 124°; C5-C6-C7-C8 179°; C12-C13-O14-C15 -73°; C13-O14-C15-F16 -72°	0.01
3	C1-O2-C3-C4 154°; C3-C4-C5-C6 -58°; C5-C6-C7-C8 -177°; C12-C13-O14-C15 -172°; C13-O14-C15-F16 -165°	0.50
4	C1-O2-C3-C4 72°; C3-C4-C5-C6 160°; C5-C6-C7-C8 16°; C12-C13-O14-C15 171°; C13-O14-C15-F16 9°	0.81
5	C1-O2-C3-C4 -174°; C3-C4-C5-C6 175°; C5-C6-C7-C8 -178°; C12-C13-O14-C15 -50°; C13-O14-C15-F16 -154°	1.09

Cc1c([N+](=O)[O-])ccc2c(/C(=N/O)OCC=O)nccc12:

conformer	shape	ΔE (kcal/mol)
1	C2-C3-N4-O5 -137°; C9-C10-C11-N12 -49°; C11-N12-O13-H27 179°; C10-C11-O14-C15 -23°; C11-O14-C15-C16 -58°	0.00
2	C2-C3-N4-O5 -137°; C9-C10-C11-N12 -43°; C11-N12-O13-H27 178°; C10-C11-O14-C15 -23°; C11-O14-C15-C16 95°	0.02
3	C2-C3-N4-O5 -46°; C9-C10-C11-N12 -44°; C11-N12-O13-H27 177°; C10-C11-O14-C15 -22°; C11-O14-C15-C16 95°	0.04
4	C2-C3-N4-O5 46°; C9-C10-C11-N12 -19°; C11-N12-O13-H27 -10°; C10-C11-O14-C15 -64°; C11-O14-C15-C16 -103°; hydrogen bond O13-H···O17 2.14 Å	1.27
5	C2-C3-N4-O5 -45°; C9-C10-C11-N12 24°; C11-N12-O13-H27 -4°; C10-C11-O14-C15 -76°; C11-O14-C15-C16 -113°; hydrogen bond O13-H···O17 2.00 Å	1.27

Cc1c([N+](=O)[O-])ccc2c(/C(=N\O)OCC=O)nccc12:

conformer	shape	ΔE (kcal/mol)
1	C2-C3-N4-O5 -135°; C9-C10-C11-N12 78°; C11-N12-O13-H27 -179°; C10-C11-O14-C15 177°; C11-O14-C15-C16 -73°	0.00
2	C2-C3-N4-O5 44°; C9-C10-C11-N12 140°; C11-N12-O13-H27 22°; C10-C11-O14-C15 175°; C11-O14-C15-C16 -76°; hydrogen bond O13-H···N18 1.86 Å	0.41
3	C2-C3-N4-O5 -136°; C9-C10-C11-N12 -69°; C11-N12-O13-H27 -176°; C10-C11-O14-C15 175°; C11-O14-C15-C16 -68°	0.50
4	C2-C3-N4-O5 44°; C9-C10-C11-N12 -67°; C11-N12-O13-H27 -176°; C10-C11-O14-C15 175°; C11-O14-C15-C16 -176°	1.27

CC[C@]1(OCc2ccccc2)CC[C@]2(C)C[C@]2(B(O)O)S1:

conformer	shape	ΔE (kcal/mol)
1	C1-C2-C3-O4 50°; C2-C3-O4-C5 54°; C3-O4-C5-C6 -178°; O4-C5-C6-C7 -98°; C16-C17-B18-O19 -23°; hydrogen bond O20-H···O4 1.99 Å	0.00
2	C1-C2-C3-O4 167°; C2-C3-O4-C5 51°; C3-O4-C5-C6 -179°; O4-C5-C6-C7 -94°; C16-C17-B18-O19 -22°; hydrogen bond O20-H···O4 1.98 Å	0.27
3	C1-C2-C3-O4 170°; C2-C3-O4-C5 59°; C3-O4-C5-C6 -94°; O4-C5-C6-C7 -39°; C16-C17-B18-O19 -22°	4.91
4	C1-C2-C3-O4 -64°; C2-C3-O4-C5 141°; C3-O4-C5-C6 165°; O4-C5-C6-C7 164°; C16-C17-B18-O19 -32°	5.20
5	C1-C2-C3-O4 -61°; C2-C3-O4-C5 -179°; C3-O4-C5-C6 -147°; O4-C5-C6-C7 65°; C16-C17-B18-O19 10°	6.30

CC[C@]1(OCc2ccccc2)CC[C@@]2(C)C[C@@]2(B(O)O)S1:

conformer	shape	ΔE (kcal/mol)
1	C1-C2-C3-O4 64°; C2-C3-O4-C5 57°; C3-O4-C5-C6 -101°; O4-C5-C6-C7 -53°; C16-C17-B18-O19 42°	0.00
2	C1-C2-C3-O4 -54°; C2-C3-O4-C5 -179°; C3-O4-C5-C6 -101°; O4-C5-C6-C7 -25°; C16-C17-B18-O19 -135°	0.42
3	C1-C2-C3-O4 -50°; C2-C3-O4-C5 165°; C3-O4-C5-C6 70°; O4-C5-C6-C7 -120°; C16-C17-B18-O19 -178°	0.86
4	C1-C2-C3-O4 -59°; C2-C3-O4-C5 97°; C3-O4-C5-C6 99°; O4-C5-C6-C7 43°; C16-C17-B18-O19 -168°	4.02